**Conformers of C=CCC(=O)c1cccc(CN)c1 (calculated, gas phase, atoms numbered as in the SMILES, hydrogens last, from a machine-learned potential, ±0.004 eV)**

conformer  shape                                                                                               energy above the lowest (eV)
1          C1-C2-C3-C4 -128°; C2-C3-C4-O5 -4°; C3-C4-C6-C7 -179°; C9-C10-C11-N12 139°; C10-C11-N12-H24 174°    0.000
2          C1-C2-C3-C4 -129°; C2-C3-C4-O5 -2°; C3-C4-C6-C7 -180°; C9-C10-C11-N12 -140°; C10-C11-N12-H24 -175°  0.001
3          C1-C2-C3-C4 128°; C2-C3-C4-O5 3°; C3-C4-C6-C7 -1°; C9-C10-C11-N12 -44°; C10-C11-N12-H24 -66°        0.002
4          C1-C2-C3-C4 130°; C2-C3-C4-O5 3°; C3-C4-C6-C7 1°; C9-C10-C11-N12 48°; C10-C11-N12-H24 -175°         0.003
5          C1-C2-C3-C4 -123°; C2-C3-C4-O5 -93°; C3-C4-C6-C7 175°; C9-C10-C11-N12 -142°; C10-C11-N12-H24 68°    0.003